Relaxed molecules: calculated positions (Å); atoms in the order of the SMILES, hydrogens last

**O=CCC(=O)OC(=O)CC1CCC1**

Double bonds: O1=C2, C4=O5, C7=O8

Angles: O1–C2–C3 125°, C2–C3–C4 116°, C3–C4–O5 123°, C3–C4–O6 119°, O5–C4–O6 118°, C4–O6–C7 122°, O6–C7–O8 123°, O6–C7–C9 110°, O8–C7–C9 127°, C7–C9–C10 113°, C9–C10–C11 118°, C9–C10–C13 118°, C11–C10–C13 88°, C10–C11–C12 88°, C11–C12–C13 88°, C10–C13–C12 88°

atom x y z
O1 -2.331 -0.103 -0.436
C2 -2.794 1.002 -0.304
C3 -2.743 1.825 0.958
C4 -2.264 1.117 2.201
O5 -2.877 1.120 3.225
O6 -1.109 0.374 2.136
C7 -0.143 0.599 1.179
O8 0.020 1.663 0.656
C9 0.664 -0.642 0.958
C10 1.661 -0.492 -0.165
C11 2.436 -1.750 -0.613
C12 2.302 -1.258 -2.071
C13 1.129 -0.364 -1.611
H14 -3.308 1.500 -1.142
H15 -3.745 2.195 1.174
H16 -2.106 2.686 0.754
H17 -0.044 -1.447 0.750
H18 1.149 -0.893 1.905
H19 2.352 0.325 0.048
H20 3.434 -1.908 -0.208
H21 1.838 -2.648 -0.448
H22 3.163 -0.660 -2.366
H23 2.104 -2.000 -2.839
H24 0.171 -0.877 -1.713
H25 1.044 0.636 -2.028

**O=C1OC[C@H]([C@@H]2CO2)[C@@H]1Oc1ccccc1**

Double bond: O1=C2
Aromatic bonds: C11:C12, C11:C16, C12:C13, C13:C14, C14:C15, C15:C16

Angles: O1–C2–O3 124°, O1–C2–C9 128°, O3–C2–C9 109°, C2–O3–C4 110°, O3–C4–C5 106°, C4–C5–C6 111°, C4–C5–C9 100°, C6–C5–C9 111°, C5–C6–C7 121°, C5–C6–O8 115°, C7–C6–O8 60°, C6–C7–O8 59°, C6–O8–C7 61°, C2–C9–C5 103°, C2–C9–O10 108°, C5–C9–O10 116°, C9–O10–C11 118°, O10–C11–C12 115°, O10–C11–C16 125°, C12–C11–C16 120°, C11–C12–C13 120°, C12–C13–C14 121°, C13–C14–C15 119°, C14–C15–C16 121°, C11–C16–C15 119°

C5 [C@H]: H19, C6, C9 anticlockwise seen from C4

atom x y z
O1 0.781 -3.493 -1.238
C2 1.260 -2.403 -1.240
O3 2.579 -2.166 -1.424
C4 2.850 -0.753 -1.353
C5 1.674 -0.143 -0.592
C6 1.879 -0.230 0.895
C7 1.371 0.805 1.786
O8 2.761 0.757 1.430
C9 0.544 -1.065 -1.051
O10 -0.505 -1.256 -0.145
C11 -1.396 -0.235 0.025
C12 -2.357 -0.449 1.014
C13 -3.312 0.522 1.268
C14 -3.320 1.713 0.545
C15 -2.363 1.916 -0.438
C16 -1.395 0.948 -0.706
H17 2.925 -0.363 -2.368
H18 3.799 -0.621 -0.841
H19 1.528 0.900 -0.866
H20 2.028 -1.227 1.299
H21 0.821 1.637 1.365
H22 1.156 0.561 2.818
H23 0.169 -0.761 -2.035
H24 -2.338 -1.381 1.559
H25 -4.054 0.348 2.033
H26 -4.063 2.470 0.746
H27 -2.359 2.834 -1.010
H28 -0.662 1.133 -1.476

**C=C[C@H](OC(C)=O)S/C=C\P(C)C**

Double bonds: C1=C2, C5=O7, C9=C10

Angles: C1–C2–C3 125°, C2–C3–O4 109°, C2–C3–S8 112°, O4–C3–S8 111°, C3–O4–C5 116°, O4–C5–C6 110°, O4–C5–O7 124°, C6–C5–O7 126°, C3–S8–C9 100°, S8–C9–C10 123°, C9–C10–P11 123°, C10–P11–C12 99°, C10–P11–C13 99°, C12–P11–C13 99°

C3 [C@H]: H17, O4, S8 anticlockwise seen from C2
C9=C10 Z: S8 and P11 on the same side

atom x y z
C1 -2.334 -0.179 -2.598
C2 -1.094 -0.642 -2.462
C3 -0.633 -1.556 -1.376
O4 -1.734 -1.875 -0.533
C5 -1.662 -3.074 0.101
C6 -2.809 -3.232 1.049
O7 -0.785 -3.872 -0.088
S8 0.752 -0.860 -0.426
C9 0.028 0.652 0.083
C10 0.676 1.570 0.813
P11 2.401 1.376 1.346
C12 2.488 2.769 2.540
C13 3.242 2.161 -0.092
H14 -2.585 0.480 -3.416
H15 -3.116 -0.452 -1.905
H16 -0.317 -0.356 -3.159
H17 -0.215 -2.474 -1.788
H18 -2.672 -2.542 1.881
H19 -3.744 -2.978 0.555
H20 -2.835 -4.251 1.418
H21 -0.992 0.807 -0.245
H22 0.137 2.474 1.077
H23 3.525 2.919 2.840
H24 2.106 3.696 2.111
H25 1.912 2.521 3.430
H26 2.836 3.150 -0.312
H27 3.118 1.522 -0.965
H28 4.307 2.248 0.119